# Computed conformers (isolated molecules, atoms numbered as in the SMILES, hydrogens last, ±0.1 kcal/mol)

## COC(=O)[C@@H]1CC[C@@H](/C=N\c2ccc(C(F)F)c3c2CCO3)CC1

conformer: shape | relative energy (kcal/mol)
- 1: C1-O2-C3-O4 0°; O2-C3-C5-C6 -69°; C7-C8-C9-N10 -115°; C9-N10-C11-C12 91°; C13-C14-C15-F16 -45°; C3 on C5 equatorial; C9 on C8 equatorial | 0.00
- 2: C1-O2-C3-O4 -1°; O2-C3-C5-C6 -76°; C7-C8-C9-N10 -107°; C9-N10-C11-C12 99°; C13-C14-C15-F16 -72°; C3 on C5 equatorial; C9 on C8 equatorial | 0.03
- 3: C1-O2-C3-O4 -1°; O2-C3-C5-C6 -75°; C7-C8-C9-N10 -123°; C9-N10-C11-C12 -83°; C13-C14-C15-F16 124°; C3 on C5 equatorial; C9 on C8 equatorial | 1.24
- 4: C1-O2-C3-O4 -1°; O2-C3-C5-C6 -80°; C7-C8-C9-N10 4°; C9-N10-C11-C12 -95°; C13-C14-C15-F16 -36°; C3 on C5 equatorial; C9 on C8 equatorial | 2.69
- 5: C1-O2-C3-O4 -2°; O2-C3-C5-C6 -25°; C7-C8-C9-N10 -93°; C9-N10-C11-C12 -86°; C13-C14-C15-F16 -26° | 3.75

## COC(=O)[C@H]1CC[C@H](CN)[C@H](C)C1

- 1: C1-O2-C3-O4 -1°; O2-C3-C5-C6 164°; C7-C8-C9-N10 177°; C8-C9-N10-H25 71°; C3 on C5 equatorial; C9 on C8 equatorial; C12 on C11 axial | 0.00
- 2: C1-O2-C3-O4 -1°; O2-C3-C5-C6 161°; C7-C8-C9-N10 178°; C8-C9-N10-H25 -56°; C3 on C5 equatorial; C9 on C8 equatorial; C12 on C11 axial | 0.05
- 3: C1-O2-C3-O4 -1°; O2-C3-C5-C6 163°; C7-C8-C9-N10 68°; C8-C9-N10-H25 173°; C3 on C5 equatorial; C9 on C8 equatorial; C12 on C11 axial | 0.55
- 4: C1-O2-C3-O4 0°; O2-C3-C5-C6 -60°; C7-C8-C9-N10 66°; C8-C9-N10-H25 -174°; C3 on C5 equatorial; C9 on C8 equatorial; C12 on C11 axial | 0.70
- 5: C1-O2-C3-O4 0°; O2-C3-C5-C6 -171°; C7-C8-C9-N10 61°; C8-C9-N10-H25 54°; C3 on C5 axial; C9 on C8 axial; C12 on C11 equatorial | 1.23

## COC(=O)[C@H]1CC[C@@H](CN)[C@@H](C)C1

- 1: C1-O2-C3-O4 1°; O2-C3-C5-C6 78°; C7-C8-C9-N10 -57°; C8-C9-N10-H25 -65°; C3 on C5 equatorial; C9 on C8 axial; C12 on C11 equatorial | 0.00
- 2: C1-O2-C3-O4 -1°; O2-C3-C5-C6 157°; C7-C8-C9-N10 -59°; C8-C9-N10-H25 -66°; C3 on C5 equatorial; C9 on C8 axial; C12 on C11 equatorial | 0.15
- 3: C1-O2-C3-O4 -1°; O2-C3-C5-C6 163°; C7-C8-C9-N10 -57°; C8-C9-N10-H25 -53°; C3 on C5 equatorial; C9 on C8 axial; C12 on C11 equatorial | 0.37
- 4: C1-O2-C3-O4 0°; O2-C3-C5-C6 -56°; C7-C8-C9-N10 -59°; C8-C9-N10-H25 177°; C3 on C5 equatorial; C9 on C8 axial; C12 on C11 equatorial | 0.69
- 5: C1-O2-C3-O4 0°; O2-C3-C5-C6 -61°; C7-C8-C9-N10 -58°; C8-C9-N10-H25 -168°; C3 on C5 equatorial; C9 on C8 axial; C12 on C11 equatorial | 0.78

## COC(=O)[C@H]1CC[C@H](COc2onc3c2CCC3)[C@H](N(C)C)C1

- 1: C1-O2-C3-O4 0°; O2-C3-C5-C6 46°; C7-C8-C9-O10 53°; C8-C9-O10-C11 73°; C9-O10-C11-O12 12°; C3 on C5 axial; C9 on C8 axial; N20 on C19 equatorial | 0.00
- 2: C1-O2-C3-O4 0°; O2-C3-C5-C6 46°; C7-C8-C9-O10 60°; C8-C9-O10-C11 -177°; C9-O10-C11-O12 5°; C3 on C5 axial; C9 on C8 axial; N20 on C19 equatorial | 0.80
- 3: C1-O2-C3-O4 0°; O2-C3-C5-C6 -174°; C7-C8-C9-O10 -58°; C8-C9-O10-C11 -115°; C9-O10-C11-O12 171°; C3 on C5 axial; C9 on C8 axial; N20 on C19 equatorial | 1.30
- 4: C1-O2-C3-O4 1°; O2-C3-C5-C6 81°; C7-C8-C9-O10 64°; C8-C9-O10-C11 -177°; C9-O10-C11-O12 -5°; C3 on C5 equatorial; C9 on C8 equatorial; N20 on C19 axial | 3.26
- 5: C1-O2-C3-O4 0°; O2-C3-C5-C6 -47°; C7-C8-C9-O10 -178°; C8-C9-O10-C11 -66°; C9-O10-C11-O12 -26°; C3 on C5 equatorial; C9 on C8 equatorial; N20 on C19 axial | 3.58